**Calculated electron affinities of radicals (gas phase, 298.15 K, ±0.5 kcal/mol)**

radical: anion | electron affinity (kcal/mol)
O=C(O)COC(=O)[C](O)CO: O=C(O)COC(=O)[C-](O)CO | 40.5
C=C[C]1CC(C=C)OC1=O: C=C[C-]1CC(C=C)OC1=O | 44.4
[S]C1CCCC(Cc2ccccc2)N1: [S-]C1CCCC(Cc2ccccc2)N1 | 51.6
C=CC=C(F)C(=O)[CH]F: C=CC=C(F)C(=O)[CH-]F | 54.0
[CH2]C(=O)c1cc(C(C)(C)C)no1: [CH2-]C(=O)c1cc(C(C)(C)C)no1 | 54.5
O=C(O)[CH]OC(=O)C(O)CO: O=C(O)[CH-]OC(=O)C(O)CO | 59.1
[O]CC(O)C(=O)OCC(=O)O: O=C(O)COC(=O)C(O)C[O-] | 64.5
[O]C(CO)C(=O)OCC(=O)O: O=C(O)COC(=O)C([O-])CO | 72.0
[O]C(=O)COC(=O)C(O)CO: O=C([O-])COC(=O)C(O)CO | 96.3